## Calculated bonds broken and formed (gas phase, 298.15 K, bond dissociation enthalpies in kJ/mol, ±2 kJ/mol)

O=CC=COCCO + methane (C) -> COC=CC=O + ethanol (CCO); broken O-C in O=CC=COCCO 292, C-H in methane (C) 438; formed O-C in COC=CC=O 280, C-H in ethanol (CCO) 426; ΔH 730 - 706 = 24 kJ/mol

COC(=O)N1CCN(F)CC1 + chlorine (ClCl) -> COC(=O)N1CCN(F)C(Cl)C1 + hydrogen chloride (Cl); broken C-H in COC(=O)N1CCN(F)CC1 408, Cl-Cl in chlorine (ClCl) 242; formed C-Cl in COC(=O)N1CCN(F)C(Cl)C1 348, H-Cl in hydrogen chloride (Cl) 431; ΔH 650 - 779 = -129 kJ/mol